Tautomeric equilibria (calculated, isolated molecules, 298.15 K, ±0.02 eV)

tautomer A	tautomer B	ΔH (A to B) (eV)	ΔG (A to B) (eV)
CC(C)(C)CCCCC[N+](=O)[O-]	CC(C)(C)CCCCC=[N+]([O-])O	0.508	0.501